## Calculated geometry (gas phase, Å, at the energy minimum)

44
C13H21ClFN5O2S
H 0.40 -3.03 -0.35
C 0.41 -2.24 0.40
H -2.68 -1.12 -0.59
H -1.14 1.62 -5.16
N 0.37 2.16 -0.72
H 1.02 -1.42 0.02
H -1.59 0.00 4.22
C -1.03 -1.78 0.65
H -1.32 -1.73 3.92
C 3.70 1.20 -1.39
N 3.88 1.34 -2.70
O -1.09 2.49 0.93
C 0.93 1.39 1.63
C -0.85 -0.74 3.95
H -0.08 -0.75 4.72
O 0.23 0.94 2.75
S 0.24 2.78 -3.67
H 0.88 -2.65 1.29
C 2.83 1.80 -3.37
H 4.55 0.84 -0.83
C -1.82 -2.90 1.33
H -0.37 2.54 -1.29
C -0.21 -0.41 2.61
C -0.01 2.03 0.62
H 1.64 2.15 1.95
C -1.66 -1.47 -0.71
C -0.39 1.30 -4.44
N -1.04 -0.52 1.43
H -1.35 -3.20 2.27
C 1.54 1.89 -1.38
H 1.50 0.59 1.15
N -2.36 -0.03 1.59
H -1.85 -3.78 0.69
H -2.84 -2.59 1.52
H -1.08 -0.70 -1.23
N 2.60 1.45 -0.69
H -2.75 -0.34 2.48
C 1.61 2.11 -2.78
H 0.42 0.76 -4.94
Cl 3.05 1.99 -5.06
H -1.66 -2.37 -1.33
H -2.30 0.98 1.61
F -0.98 0.45 -3.53
H 0.66 -1.04 2.45
SMILES: C[C@H](OCC(=O)Nc1ncnc(Cl)c1SCF)N(N)C(C)(C)C

17
C6H6F4O
H 2.26 -0.44 -2.11
H 2.21 -0.42 0.21
H -0.69 -1.40 -0.29
C 0.20 0.25 0.79
H -0.70 0.38 -2.21
F -2.57 0.16 0.88
C -1.81 0.58 1.90
C 0.18 -0.05 -1.76
C 0.06 -0.63 -0.41
C 1.32 -0.03 -2.44
F -2.44 0.28 3.02
F -1.73 1.91 1.79
H 0.44 1.30 0.65
H 1.25 -1.63 1.17
C 1.24 -0.77 0.52
O -0.60 -0.01 1.93
F 1.39 0.52 -3.66
SMILES: F/C=C/[C@H]1C[C@@H]1OC(F)(F)F

17
C6H6F4O
F -1.95 -1.58 1.62
F -0.63 -3.24 1.21
H -0.12 -0.49 -1.79
C 1.20 0.87 -2.58
O 0.04 -1.27 0.66
C 0.41 0.99 -0.24
C -0.91 1.03 0.50
H -1.13 1.90 1.11
F -0.18 -1.85 2.80
F 1.98 1.95 -2.43
H 1.26 0.45 -3.57
C 0.47 0.39 -1.59
C -0.67 -1.96 1.56
C 0.17 0.11 0.95
H 1.09 1.81 -0.08
H -1.75 0.58 0.00
H 0.72 0.31 1.86
SMILES: F/C=C\[C@H]1C[C@H]1OC(F)(F)F